## Computed bond dissociation enthalpies (gas phase, 298.15 K, from a machine-learned potential, ±0.5 kcal/mol)

### CSC1CC(N)OC1=O

bond	radicals formed	bond dissociation enthalpy (kcal/mol)
N-H	CSC1CC([NH])OC1=O + hydrogen atom ([H])	104.1
C-H	CSC1[CH]C(N)OC1=O + hydrogen atom ([H])	99.6
C-H	CSC1C[C](N)OC1=O + hydrogen atom ([H])	97.7
C-H	[CH2]SC1CC(N)OC1=O + hydrogen atom ([H])	95.1
C-N	CSC1C[CH]OC1=O + amino radical ([NH2])	92.6
C-H	CS[C]1CC(N)OC1=O + hydrogen atom ([H])	85.3
C-S	methyl radical ([CH3]) + NC1CC([S])C(=O)O1	76.4
C-S	C[S] + NC1C[CH]C(=O)O1	68.2

### CSC1CC(O)C(=O)O1

bond	radicals formed	bond dissociation enthalpy (kcal/mol)
O-H	CSC1CC([O])C(=O)O1 + hydrogen atom ([H])	109.0
C-H	CSC1[CH]C(O)C(=O)O1 + hydrogen atom ([H])	101.5
C-H	[CH2]SC1CC(O)C(=O)O1 + hydrogen atom ([H])	95.6
C-H	CS[C]1CC(O)C(=O)O1 + hydrogen atom ([H])	93.9
C-O	CSC1C[CH]C(=O)O1 + hydroxyl radical ([OH])	89.6
C-H	CSC1C[C](O)C(=O)O1 + hydrogen atom ([H])	84.9
C-S	methyl radical ([CH3]) + O=C1OC([S])CC1O	76.1
C-S	C[S] + O=C1O[CH]CC1O	72.8

### N#CC1CC(N)C(=O)O1

bond	radicals formed	bond dissociation enthalpy (kcal/mol)
C-C	[C]#N + NC1C[CH]OC1=O	112.8
C-H	N#CC1[CH]C(N)C(=O)O1 + hydrogen atom ([H])	101.7
N-H	N#CC1CC([NH])C(=O)O1 + hydrogen atom ([H])	101.2
C-H	N#C[C]1CC(N)C(=O)O1 + hydrogen atom ([H])	89.1
C-N	N#CC1C[CH]C(=O)O1 + amino radical ([NH2])	82.2
C-H	N#CC1C[C](N)C(=O)O1 + hydrogen atom ([H])	80.8